Molecules in contact (computed, isolated molecules, best geometry found, against the relaxed molecules far apart, from a machine-learned potential, ±0.4 kJ/mol)

| pair | binding energy (kJ/mol) | closest contact |
| --- | --- | --- |
| NN with [H][H] | 4.7 | H···H 2.30 Å |
| CCCC with O=S=O | 9.3 | H···O 2.79 Å |
| C#CC(C)C with CC#N | 15.6 | H···N 2.64 Å |
| C#CCCO with c1ccoc1 | 16.3 | O···H 2.33 Å |
| C[S@@](=O)CN with S | 18.1 | O···H 2.01 Å |
| CS[C@@H](C)Br with O | 21.3 | S···H 2.45 Å |
| C/C(Br)=C/C#N with C1CO1 | 24.2 | H···O 2.41 Å |
| NC=O with CF | 25.0 | H···F 1.98 Å |
| N=C(N)CF with CC=O | 26.3 | H···O 2.13 Å |
| N=C(N)CF with COC=O | 27.2 | H···O 2.09 Å |
| O/N=C(/F)CCl with Oc1ccccc1 | 36.1 | H···O 1.98 Å |
| C[N+](C)(C)C with Nc1ccccc1 | 60.5 | H···N 2.60 Å |

8
NN and [H][H], binding energy 4.7 kJ/mol
N -0.58 -0.47 0.55
N 0.77 0.00 0.70
H -0.66 -1.31 1.10
H -1.24 0.20 0.92
H 1.00 0.51 -0.15
H 0.85 0.65 1.47
H -0.25 0.03 -2.02
H 0.10 0.40 -2.57

17
CCCC and O=S=O, binding energy 9.3 kJ/mol
C -1.67 1.17 -0.18
C -0.17 0.94 -0.19
C 0.30 0.04 0.95
C 1.80 -0.21 0.93
H -1.99 1.62 0.77
H -2.21 0.23 -0.30
H -1.98 1.84 -0.98
H 0.35 1.90 -0.11
H 0.13 0.51 -1.15
H 0.00 0.48 1.90
H -0.24 -0.92 0.90
H 2.10 -0.69 0.00
H 2.34 0.73 1.00
H 2.11 -0.84 1.76
O 0.92 -2.16 -2.10
S -0.26 -2.59 -1.41
O -1.53 -2.03 -1.78

19
C#CC(C)C and CC#N, binding energy 15.6 kJ/mol
C -1.42 1.53 0.06
C -0.85 0.55 0.48
C -0.16 -0.62 1.02
C -0.87 -1.12 2.28
C 1.31 -0.29 1.31
H -1.94 2.38 -0.29
H -0.19 -1.40 0.26
H -1.91 -1.38 2.07
H -0.86 -0.36 3.05
H -0.36 -2.01 2.66
H 1.38 0.51 2.05
H 1.82 -1.17 1.70
H 1.82 0.03 0.40
C 0.24 1.01 -3.01
C 0.64 -0.31 -2.51
N 0.95 -1.34 -2.12
H 0.67 1.17 -3.99
H -0.84 1.06 -3.08
H 0.59 1.77 -2.32